**Reaction energies (calculated, isolated molecules, 298.15 K, ±0.6 kcal/mol)**

| reaction | type | ΔH (kcal/mol) | ΔG (kcal/mol) |
| --- | --- | --- | --- |
| O=C(O)c1ccc(F)o1 + CN = CNC(=O)c1ccc(F)o1 + O | condensation of the acid with methylamine | -9.0 | -8.7 |
| O=C(O)c1ccc(F)o1 + ClCl = O=C(O)c1cc(Cl)c(F)o1 + Cl | chlorination of the aromatic ring | -23.4 | -23.0 |
| O=C(O)c1ccc(F)o1 + O[N+](=O)[O-] = O=C(O)c1cc([N+](=O)[O-])c(F)o1 + O | nitration of the aromatic ring with nitric acid | -22.1 | -21.0 |
| O=C(O)c1ccc(F)o1 + ClCl = O=C(O)c1oc(F)cc1Cl + Cl | chlorination of the aromatic ring | -24.1 | -23.7 |
| O=C(O)c1ccc(O)o1 + ClCl = O=C(O)c1oc(O)cc1Cl + Cl | chlorination of the aromatic ring | -24.6 | -24.1 |
| O=C(O)c1ccc(O)o1 + CN = CNC(=O)c1ccc(O)o1 + O | condensation of the acid with methylamine | -7.4 | -7.4 |
| O=C(O)c1ccc(O)o1 + C = Cc1ccc(O)o1 + O=CO | exchange of groups with methane | 8.3 | 5.7 |
| O=C(O)c1ccc(O)o1 + O[N+](=O)[O-] = O=C(O)c1oc(O)cc1[N+](=O)[O-] + O | nitration of the aromatic ring with nitric acid | -20.6 | -18.6 |